**Proton affinities of O=C(O)C(Cc1ccc(Cl)cc1)B(O)O (calculated, isolated molecules, 298.15 K, ±3 kJ/mol)**

ion formed: atom; proton affinity (kJ/mol)
OB(O)C(Cc1ccc(Cl)cc1)C(O)=[OH+]: O; 844.0
O=C(O)C(Cc1ccc(Cl)cc1)B(O)[OH2+]: O; 790.2